Electron affinities of radicals (calculated, isolated molecules, 298.15 K, ±2 kJ/mol):

| radical | anion | electron affinity (kJ/mol) |
| --- | --- | --- |
| [S]c1cc(Cl)n[nH]1 | [S-]c1cc(Cl)n[nH]1 | 272.4 |
| SC1=CC(Cl)=N[N]1 | Sc1cc(Cl)n[n-]1 | 302.7 |
| CC(C)C1C[N]CC1F | CC(C)C1C[N-]CC1F | 85.1 |
| [NH]c1cccc(S(=O)(=O)NCS)c1 | [NH-]c1cccc(S(=O)(=O)NCS)c1 | 233.6 |
| Nc1cccc(S(=O)(=O)[N]CS)c1 | Nc1cccc(S(=O)(=O)[N-]CS)c1 | 320.6 |
| Nc1cccc(S(=O)(=O)NC[S])c1 | Nc1cccc(S(=O)(=O)NC[S-])c1 | 288.3 |